# Conformers, calculated (gas phase, atoms numbered as in the SMILES, hydrogens last, ±0.1 kcal/mol)

## O=C(O)C[C@H]1C[C@H]1Br

conformer: shape, energy above the lowest (kcal/mol)
- 1: O1-C2-O3-H9 0°; O1-C2-C4-C5 -9°; C2-C4-C5-C6 -155°, 0.00
- 2: O1-C2-O3-H9 1°; O1-C2-C4-C5 7°; C2-C4-C5-C6 89°, 0.38
- 3: O1-C2-O3-H9 0°; O1-C2-C4-C5 -109°; C2-C4-C5-C6 80°, 1.09
- 4: O1-C2-O3-H9 -1°; O1-C2-C4-C5 163°; C2-C4-C5-C6 -150°, 1.14
- 5: O1-C2-O3-H9 -180°; O1-C2-C4-C5 -108°; C2-C4-C5-C6 -162°, 3.36

## O=C(O)C[C@H]1C[C@@H]1Br

- 1: O1-C2-O3-H9 1°; O1-C2-C4-C5 7°; C2-C4-C5-C6 86°, 0.00
- 2: O1-C2-O3-H9 0°; O1-C2-C4-C5 -7°; C2-C4-C5-C6 -156°, 0.26
- 3: O1-C2-O3-H9 -1°; O1-C2-C4-C5 110°; C2-C4-C5-C6 -147°, 0.30
- 4: O1-C2-O3-H9 0°; O1-C2-C4-C5 -4°; C2-C4-C5-C6 -37°, 0.41
- 5: O1-C2-O3-H9 1°; O1-C2-C4-C5 77°; C2-C4-C5-C6 -39°, 0.99

## O=C(O)C[C@H]1C[C@@H]1C(=O)O

- 1: O1-C2-O3-H11 1°; O1-C2-C4-C5 -109°; C2-C4-C5-C6 80°; C6-C7-C8-O9 -34°; C7-C8-O10-H18 -180°, 0.00
- 2: O1-C2-O3-H11 0°; O1-C2-C4-C5 -2°; C2-C4-C5-C6 -36°; C6-C7-C8-O9 -34°; C7-C8-O10-H18 -180°, 0.28
- 3: O1-C2-O3-H11 0°; O1-C2-C4-C5 -153°; C2-C4-C5-C6 -155°; C6-C7-C8-O9 -32°; C7-C8-O10-H18 180°, 0.44
- 4: O1-C2-O3-H11 0°; O1-C2-C4-C5 -7°; C2-C4-C5-C6 -155°; C6-C7-C8-O9 146°; C7-C8-O10-H18 -179°, 0.49
- 5: O1-C2-O3-H11 1°; O1-C2-C4-C5 14°; C2-C4-C5-C6 -137°; C6-C7-C8-O9 25°; C7-C8-O10-H18 11°; hydrogen bond O10-H···O1 2.00 Å, 2.14

## O=C(O)C[C@H]1C[C@H]1C(F)(F)F

- 1: O1-C2-O3-H12 0°; O1-C2-C4-C5 5°; C2-C4-C5-C6 92°; C6-C7-C8-F9 -97°, 0.00
- 2: O1-C2-O3-H12 0°; O1-C2-C4-C5 -14°; C2-C4-C5-C6 -160°; C6-C7-C8-F9 141°, 0.10
- 3: O1-C2-O3-H12 0°; O1-C2-C4-C5 -123°; C2-C4-C5-C6 83°; C6-C7-C8-F9 -100°, 1.01
- 4: O1-C2-O3-H12 -1°; O1-C2-C4-C5 151°; C2-C4-C5-C6 -153°; C6-C7-C8-F9 142°, 1.18
- 5: O1-C2-O3-H12 -180°; O1-C2-C4-C5 5°; C2-C4-C5-C6 93°; C6-C7-C8-F9 23°, 4.75

## O=C(O)C[C@H]1C[C@@H]1C(F)(F)F

- 1: O1-C2-O3-H12 0°; O1-C2-C4-C5 4°; C2-C4-C5-C6 87°; C6-C7-C8-F9 -34°, 0.00
- 2: O1-C2-O3-H12 -1°; O1-C2-C4-C5 -7°; C2-C4-C5-C6 -156°; C6-C7-C8-F9 83°, 0.29
- 3: O1-C2-O3-H12 -1°; O1-C2-C4-C5 -6°; C2-C4-C5-C6 -36°; C6-C7-C8-F9 -155°, 0.46
- 4: O1-C2-O3-H12 0°; O1-C2-C4-C5 -160°; C2-C4-C5-C6 -155°; C6-C7-C8-F9 -156°, 1.19
- 5: O1-C2-O3-H12 -178°; O1-C2-C4-C5 151°; C2-C4-C5-C6 85°; C6-C7-C8-F9 -34°, 4.88

## O=C(O)C[C@H]1C[C@H]1C(F)F

- 1: O1-C2-O3-H11 1°; O1-C2-C4-C5 15°; C2-C4-C5-C6 -142°; C6-C7-C8-F9 -87°, 0.00
- 2: O1-C2-O3-H11 1°; O1-C2-C4-C5 6°; C2-C4-C5-C6 92°; C6-C7-C8-F9 141°, 0.97
- 3: O1-C2-O3-H11 0°; O1-C2-C4-C5 -17°; C2-C4-C5-C6 -161°; C6-C7-C8-F9 17°, 1.11
- 4: O1-C2-O3-H11 -1°; O1-C2-C4-C5 -124°; C2-C4-C5-C6 -158°; C6-C7-C8-F9 28°, 1.38
- 5: O1-C2-O3-H11 1°; O1-C2-C4-C5 -113°; C2-C4-C5-C6 80°; C6-C7-C8-F9 149°, 1.56